Calculated geometry and vibrations of CC(C)CNC(=O)[C@H](N)C1CC1, C9H18N2O (gas phase, Å, at the energy minimum)

Frequencies (harmonic, cm-1): 29, 43, 59, 64, 84, 154, 213, 227, 241, 250, 275, 290, 303, 330, 375, 411, 418, 510, 549, 622, 676, 755, 780, 823, 837, 846, 866, 916, 932, 946, 963, 968, 973, 991, 1052, 1077, 1091, 1107, 1138, 1143, 1164, 1192, 1201, 1205, 1223, 1249, 1290, 1308, 1327, 1342, 1352, 1383, 1400, 1412, 1424, 1434, 1476, 1477, 1496, 1501, 1511, 1518, 1519, 1564, 1654, 1740, 3020, 3023, 3026, 3036, 3049, 3095, 3100, 3107, 3111, 3116, 3140, 3155, 3161, 3230, 3248, 3500, 3587, 3608
Zero-point energy: 7.315 eV
Entropy at 298.15 K (vibrations below 60 cm^-1 counted as 60): 491.5 J/(mol K)
Rotational constants (GHz): 2.201, 0.417, 0.378

30
C9H18N2O
C 0.0362 -0.7309 -0.0894
N -2.2864 -0.4109 0.6859
H -0.0318 3.3384 -2.5856
H 1.5000 2.1175 0.6234
H -1.9728 -3.5527 3.0673
H -0.0289 -3.8454 0.6570
H 2.2098 0.6625 -0.0888
H -0.8856 2.4226 -1.3467
C -1.7124 -3.3696 2.0364
C 0.0573 2.9143 -1.5858
O 0.8556 -1.3577 -0.7438
H -3.0079 -0.8302 1.2579
H -1.5062 -2.1391 -0.3283
C 1.2290 1.9459 -1.5082
C -0.2639 -3.4681 1.6404
C 1.3482 1.3287 -0.1167
H 0.1967 3.7408 -0.8847
C -1.2357 -1.3975 0.4300
H 2.4861 3.0743 -2.8645
H -2.7225 -0.1174 -0.1786
H 0.4535 -3.7142 2.4073
H 2.7458 3.4484 -1.1627
N 0.1886 0.5583 0.2764
H -2.4496 -3.6909 1.3143
C 2.5353 2.6401 -1.8666
H -0.6566 -1.4837 2.5370
H 1.0606 1.1238 -2.2081
H -0.5910 0.9769 0.7569
C -0.9248 -2.1284 1.7098
H 3.3733 1.9439 -1.8412